# Bonds broken and formed (computed, isolated molecules, 298.15 K, bond dissociation enthalpies in kJ/mol, ±3 kJ/mol)

CC(C)(C)C1CC(=O)N([N+](=O)[O-])C1 + ClCl (chlorine) → O=C1CC(Cl)CN1[N+](=O)[O-] + CC(C)(C)Cl: ΔH -99.9 kJ/mol
  broken: C-C in CC(C)(C)C1CC(=O)N([N+](=O)[O-])C1 356.4, Cl-Cl in ClCl (chlorine) 242.0
  formed: C-Cl in O=C1CC(Cl)CN1[N+](=O)[O-] 341.0, C-Cl in CC(C)(C)Cl 357.3

CC(=O)CC(=O)c1cccc(C(C)C)c1 + C (methane) → CCC(=O)c1cccc(C(C)C)c1 + CC=O (acetaldehyde): ΔH 36.7 kJ/mol
  broken: C-C in CC(=O)CC(=O)c1cccc(C(C)C)c1 326.1, C-H in C (methane) 438.0
  formed: C-C in CCC(=O)c1cccc(C(C)C)c1 354.5, C-H in CC=O (acetaldehyde) 372.9

CC(=O)OC1CC1C=CC#N + Br (hydrogen bromide) → CC(=O)OBr + N#CC=CC1CC1: ΔH 139.2 kJ/mol
  broken: O-C in CC(=O)OC1CC1C=CC#N 401.5, Br-H in Br (hydrogen bromide) 364.7
  formed: O-Br in CC(=O)OBr 177.8, C-H in N#CC=CC1CC1 449.2